Effects of one substituent (computed, isolated molecules, 298.15 K, ±2 kJ/mol)

**Bond dissociation enthalpy**

substituent	molecule	product	bond dissociation enthalpy (kJ/mol)
vinyl	C=CCNC(=O)COC(C)=O	[CH2]C=C + CC(=O)OCC([NH])=O	344.4
ethynyl	C#CCNC(=O)COC(C)=O	C#C[CH2] + CC(=O)OCC([NH])=O	350.2
4-fluorophenyl	CC(=O)OCC(=O)NCc1ccc(F)cc1	CC(=O)OCC([NH])=O + [CH2]c1ccc(F)cc1	356.0
phenyl	CC(=O)OCC(=O)NCc1ccccc1	CC(=O)OCC([NH])=O + [CH2]c1ccccc1	356.5
cyano	CC(=O)OCC(=O)NCC#N	CC(=O)OCC([NH])=O + [CH2]C#N	361.1
formyl	CC(=O)OCC(=O)NCC=O	CC(=O)OCC([NH])=O + [CH2]C=O	380.4
methylthio	CSCNC(=O)COC(C)=O	[CH2]SC + CC(=O)OCC([NH])=O	381.0
mercapto	CC(=O)OCC(=O)NCS	CC(=O)OCC([NH])=O + [CH2]S	382.7
silyl	CC(=O)OCC(=O)NC[SiH3]	CC(=O)OCC([NH])=O + [CH2][SiH3]	383.5
dimethylamino	CC(=O)OCC(=O)NCN(C)C	CC(=O)OCC([NH])=O + [CH2]N(C)C	384.4
acetyl	CC(=O)CNC(=O)COC(C)=O	[CH2]C(C)=O + CC(=O)OCC([NH])=O	389.0
carboxy	CC(=O)OCC(=O)NCC(=O)O	CC(=O)OCC([NH])=O + [CH2]C(=O)O	390.5
amino	CC(=O)OCC(=O)NCN	CC(=O)OCC([NH])=O + [CH2]N	391.9
methoxycarbonyl	COC(=O)CNC(=O)COC(C)=O	[CH2]C(=O)OC + CC(=O)OCC([NH])=O	392.0
dihydroxyboryl	CC(=O)OCC(=O)NCB(O)O	CC(=O)OCC([NH])=O + [CH2]B(O)O	396.5
cyclopropyl	CC(=O)OCC(=O)NCC1CC1	CC(=O)OCC([NH])=O + [CH2]C1CC1	397.5
carbamoyl	CC(=O)OCC(=O)NCC(N)=O	CC(=O)OCC([NH])=O + [CH2]C(N)=O	399.6
chloro	CC(=O)OCC(=O)NCCl	CC(=O)OCC([NH])=O + [CH2]Cl	400.5
H	CNC(=O)COC(C)=O	[CH3] + CC(=O)OCC([NH])=O	401.9
bromo	CC(=O)OCC(=O)NCBr	CC(=O)OCC([NH])=O + [CH2]Br	405.9
methyl	CCNC(=O)COC(C)=O	[CH2]C + CC(=O)OCC([NH])=O	406.2
methoxy	COCNC(=O)COC(C)=O	[CH2]OC + CC(=O)OCC([NH])=O	407.6
nitro	CC(=O)OCC(=O)NC[N+](=O)[O-]	CC(=O)OCC([NH])=O + [CH2][N+](=O)[O-]	408.3
acetamido	CC(=O)NCNC(=O)COC(C)=O	[CH2]NC(C)=O + CC(=O)OCC([NH])=O	408.4
ethyl	CCCNC(=O)COC(C)=O	[CH2]CC + CC(=O)OCC([NH])=O	408.4
isopropyl	CC(=O)OCC(=O)NCC(C)C	CC(=O)OCC([NH])=O + [CH2]C(C)C	410.2
trifluoromethyl	CC(=O)OCC(=O)NCC(F)(F)F	CC(=O)OCC([NH])=O + [CH2]C(F)(F)F	410.5
hydroxy	CC(=O)OCC(=O)NCO	CC(=O)OCC([NH])=O + [CH2]O	413.7
tert-butyl	CC(=O)OCC(=O)NCC(C)(C)C	CC(=O)OCC([NH])=O + [CH2]C(C)(C)C	414.1
benzyl	CC(=O)OCC(=O)NCCc1ccccc1	CC(=O)OCC([NH])=O + [CH2]Cc1ccccc1	415.9
aminomethyl	CC(=O)OCC(=O)NCCN	CC(=O)OCC([NH])=O + [CH2]CN	416.7
hydroxymethyl	CC(=O)OCC(=O)NCCO	CC(=O)OCC([NH])=O + [CH2]CO	417.9
acetoxy	CC(=O)OCNC(=O)COC(C)=O	[CH2]OC(C)=O + CC(=O)OCC([NH])=O	420.0
methylsulfonyl	CC(=O)OCC(=O)NCS(C)(=O)=O	CC(=O)OCC([NH])=O + [CH2]S(C)(=O)=O	422.6
fluoro	CC(=O)OCC(=O)NCF	CC(=O)OCC([NH])=O + [CH2]F	426.2

**Deprotonation enthalpy**

substituent	molecule	product	deprotonation enthalpy (kJ/mol)
nitro	O=C(C[N+](=O)[O-])OCCc1ccccc1	O=C([CH-][N+](=O)[O-])OCCc1ccccc1	1396.1
carboxy	O=C(O)CC(=O)OCCc1ccccc1	O=C(O)[CH-]C(=O)OCCc1ccccc1	1399.2
azidocarbonyl	[N-]=[N+]=NC(=O)CC(=O)OCCc1ccccc1	[N-]=[N+]=NC(=O)[CH-]C(=O)OCCc1ccccc1	1406.8
formyl	O=CCC(=O)OCCc1ccccc1	O=C[CH-]C(=O)OCCc1ccccc1	1409.0
cyano	N#CCC(=O)OCCc1ccccc1	N#C[CH-]C(=O)OCCc1ccccc1	1413.7
methylsulfonyl	CS(=O)(=O)CC(=O)OCCc1ccccc1	CS(=O)(=O)[CH-]C(=O)OCCc1ccccc1	1422.7
acetyl	CC(=O)CC(=O)OCCc1ccccc1	CC(=O)[CH-]C(=O)OCCc1ccccc1	1428.9
carbamoyl	NC(=O)CC(=O)OCCc1ccccc1	NC(=O)[CH-]C(=O)OCCc1ccccc1	1436.6
methoxycarbonyl	COC(=O)CC(=O)OCCc1ccccc1	COC(=O)[CH-]C(=O)OCCc1ccccc1	1441.0
dimethylphosphoryl	CP(C)(=O)CC(=O)OCCc1ccccc1	CP(C)(=O)[CH-]C(=O)OCCc1ccccc1	1454.3
trifluoromethyl	O=C(CC(F)(F)F)OCCc1ccccc1	O=C([CH-]C(F)(F)F)OCCc1ccccc1	1455.5
ethynyl	C#CCC(=O)OCCc1ccccc1	C#C[CH-]C(=O)OCCc1ccccc1	1462.7
methylsulfonyloxy	CS(=O)(=O)OCC(=O)OCCc1ccccc1	CS(=O)(=O)O[CH-]C(=O)OCCc1ccccc1	1466.0
phenyl	O=C(Cc1ccccc1)OCCc1ccccc1	O=C([CH-]c1ccccc1)OCCc1ccccc1	1471.6
vinyl	C=CCC(=O)OCCc1ccccc1	C=C[CH-]C(=O)OCCc1ccccc1	1472.0
mercapto	O=C(CS)OCCc1ccccc1	O=C([CH-]S)OCCc1ccccc1	1488.5
bromo	O=C(CBr)OCCc1ccccc1	O=C([CH-]Br)OCCc1ccccc1	1491.5
acetamido	CC(=O)NCC(=O)OCCc1ccccc1	CC(=O)N[CH-]C(=O)OCCc1ccccc1	1493.6
chloro	O=C(CCl)OCCc1ccccc1	O=C([CH-]Cl)OCCc1ccccc1	1493.8
methylthio	CSCC(=O)OCCc1ccccc1	CS[CH-]C(=O)OCCc1ccccc1	1495.0
hydroxymethyl	O=C(CCO)OCCc1ccccc1	O=C([CH-]CO)OCCc1ccccc1	1508.9
acetoxy	CC(=O)OCC(=O)OCCc1ccccc1	CC(=O)O[CH-]C(=O)OCCc1ccccc1	1520.6
dimethylamino	CN(C)CC(=O)OCCc1ccccc1	CN(C)[CH-]C(=O)OCCc1ccccc1	1526.1
aminomethyl	NCCC(=O)OCCc1ccccc1	NC[CH-]C(=O)OCCc1ccccc1	1529.1
fluoro	O=C(CF)OCCc1ccccc1	O=C([CH-]F)OCCc1ccccc1	1530.7
hydroxy	O=C(CO)OCCc1ccccc1	O=C([CH-]O)OCCc1ccccc1	1532.3
cyclopropyl	O=C(CC1CC1)OCCc1ccccc1	O=C([CH-]C1CC1)OCCc1ccccc1	1532.4
tert-butyl	CC(C)(C)CC(=O)OCCc1ccccc1	CC(C)(C)[CH-]C(=O)OCCc1ccccc1	1532.6
methoxy	COCC(=O)OCCc1ccccc1	CO[CH-]C(=O)OCCc1ccccc1	1535.3
amino	NCC(=O)OCCc1ccccc1	N[CH-]C(=O)OCCc1ccccc1	1535.9
isopropyl	CC(C)CC(=O)OCCc1ccccc1	CC(C)[CH-]C(=O)OCCc1ccccc1	1538.1
H	CC(=O)OCCc1ccccc1	[CH2-]C(=O)OCCc1ccccc1	1539.1
ethyl	CCCC(=O)OCCc1ccccc1	CC[CH-]C(=O)OCCc1ccccc1	1539.2
methyl	CCC(=O)OCCc1ccccc1	C[CH-]C(=O)OCCc1ccccc1	1541.2

substituent	molecule	product	deprotonation enthalpy (kJ/mol)
nitro	CS(=O)(=O)CCC[N+](=O)[O-]	CS(=O)(=O)CC[CH-][N+](=O)[O-]	1422.3
azidocarbonyl	CS(=O)(=O)CCCC(=O)N=[N+]=[N-]	CS(=O)(=O)CC[CH-]C(=O)N=[N+]=[N-]	1436.7
peroxycarboxy	CS(=O)(=O)CCCC(=O)OO	CS(=O)(=O)CC[CH-]C(=O)OO	1446.7
formyl	CS(=O)(=O)CCCC=O	CS(=O)(=O)CC[CH-]C=O	1459.6
acetyl	CC(=O)CCCS(C)(=O)=O	CC(=O)[CH-]CCS(C)(=O)=O	1474.6
methylsulfonyl	CS(=O)(=O)CCCS(C)(=O)=O	CS(=O)(=O)[CH-]CCS(C)(=O)=O	1482.1
carboxy	CS(=O)(=O)CCCC(=O)O	CS(=O)(=O)CC[CH-]C(=O)O	1483.4
methoxycarbonyl	COC(=O)CCCS(C)(=O)=O	COC(=O)[CH-]CCS(C)(=O)=O	1497.2
cyano	CS(=O)(=O)CCCC#N	CS(=O)(=O)CC[CH-]C#N	1504.0
carbamoyl	CS(=O)(=O)CCCC(N)=O	CS(=O)(=O)CC[CH-]C(N)=O	1509.5